Relaxed molecules: calculated positions (Å); atoms in the order of the SMILES, hydrogens last

24
C11H9NO3
N 2.106 2.444 1.915
C 2.940 1.406 1.660
O 3.988 1.218 2.249
C 2.490 0.489 0.603
C 3.047 -0.645 0.107
C 2.159 -1.128 -0.902
C 1.136 -0.240 -0.939
O 0.054 -0.158 -1.725
C -1.181 -0.371 -1.126
C -1.317 -0.916 0.142
C -2.597 -1.121 0.649
C -3.718 -0.788 -0.101
C -3.558 -0.245 -1.373
C -2.288 -0.031 -1.891
O 1.307 0.758 -0.041
H 2.375 3.104 2.621
H 1.256 2.571 1.400
H 3.975 -1.073 0.441
H 2.253 -2.005 -1.516
H -0.446 -1.178 0.726
H -2.711 -1.545 1.636
H -4.707 -0.950 0.301
H -4.423 0.018 -1.963
H -2.139 0.390 -2.874

Bonds of each atom but hydrogen, with their lengths:
N1: C2 1.356, H16 1.003, H17 1.002
C2: N1 1.356, O3 1.217, C4 1.470
O3: C2 1.217
C4: C2 1.470, C5 1.357, O15 1.374
C5: C4 1.357, C6 1.428, H18 1.075
C6: C5 1.428, C7 1.355, H19 1.075
C7: C6 1.355, O8 1.340, O15 1.353
O8: C7 1.340, C9 1.389
C9: O8 1.389, C10 1.387, C14 1.388
C10: C9 1.387, C11 1.392, H20 1.081
C11: C10 1.392, C12 1.389, H21 1.080
C12: C11 1.389, C13 1.392, H22 1.080
C13: C12 1.392, C14 1.388, H23 1.080
C14: C9 1.388, C13 1.388, H24 1.080
O15: C4 1.374, C7 1.353

Double bond: C2=O3
Aromatic bonds: C4:C5, C4:O15, C5:C6, C6:C7, C7:O15, C9:C10, C9:C14, C10:C11, C11:C12, C12:C13, C13:C14

SMILES: NC(=O)c1ccc(Oc2ccccc2)o1

---

23
C6H15NSi
C -0.878 -1.180 1.909
C 0.176 -0.655 0.962
C 1.462 -0.950 1.220
N 2.587 -0.503 0.522
Si -0.351 0.395 -0.490
C 0.126 -0.417 -2.113
C -2.210 0.583 -0.457
C 0.431 2.093 -0.400
H -1.596 -1.825 1.398
H -0.427 -1.761 2.715
H -1.452 -0.373 2.366
H 1.718 -1.548 2.090
H 2.418 -0.202 -0.423
H 3.373 -1.129 0.568
H -0.363 -1.387 -2.210
H -0.186 0.202 -2.956
H 1.199 -0.585 -2.213
H -2.546 1.185 -1.303
H -2.543 1.078 0.457
H -2.713 -0.383 -0.515
H 0.149 2.699 -1.264
H 1.520 2.042 -0.365
H 0.103 2.616 0.499

Bonds of each atom but hydrogen, with their lengths:
C1: C2 1.511, H9 1.092, H10 1.091, H11 1.091
C2: C1 1.511, C3 1.344, Si5 1.868
C3: C2 1.344, N4 1.397, H12 1.086
N4: C3 1.397, H13 1.006, H14 1.006
Si5: C2 1.868, C6 1.876, C7 1.869, C8 1.872
C6: Si5 1.876, H15 1.091, H16 1.091, H17 1.091
C7: Si5 1.869, H18 1.091, H19 1.091, H20 1.091
C8: Si5 1.872, H21 1.092, H22 1.091, H23 1.091

Double bond: C2=C3

C2=C3 Z: Si5 and N4 on the same side

SMILES: C/C(=C/N)[Si](C)(C)C

---

20
C9H9BrS
S -2.461 1.790 -0.679
C -2.442 0.600 0.390
Br -3.558 -0.955 0.177
C -1.578 0.502 1.611
C -0.498 -0.588 1.483
C 0.402 -0.367 0.298
C 0.246 -1.118 -0.864
C 1.047 -0.882 -1.977
C 2.014 0.113 -1.938
C 2.179 0.870 -0.782
C 1.378 0.629 0.327
H -1.108 1.473 1.756
H -2.211 0.279 2.472
H -0.978 -1.563 1.410
H 0.084 -0.577 2.405
H -0.512 -1.892 -0.899
H 0.912 -1.475 -2.871
H 2.638 0.299 -2.801
H 2.933 1.644 -0.743
H 1.511 1.220 1.225

Bonds of each atom but hydrogen, with their lengths:
S1: C2 1.600
C2: S1 1.600, Br3 1.926, C4 1.499
Br3: C2 1.926
C4: C2 1.499, C5 1.540, H12 1.088, H13 1.092
C5: C4 1.540, C6 1.504, H14 1.089, H15 1.090
C6: C5 1.504, C7 1.392, C11 1.395
C7: C6 1.392, C8 1.391, H16 1.084
C8: C7 1.391, C9 1.388, H17 1.081
C9: C8 1.388, C10 1.392, H18 1.081
C10: C9 1.392, C11 1.389, H19 1.081
C11: C6 1.395, C10 1.389, H20 1.083

Double bond: S1=C2
Aromatic bonds: C6:C7, C6:C11, C7:C8, C8:C9, C9:C10, C10:C11

SMILES: S=C(Br)CCc1ccccc1